# Vibrations of O[C@@H]([C@@H]1S[C@H]1C(F)F)[C@H]1CCCN1, C8H13F2NOS (calculated, gas phase, harmonic)

Harmonic vibrations (cm^-1): 35, 58, 65, 86, 121, 131, 210, 220, 251, 282, 296, 397, 406, 444, 493, 543, 579, 590, 630, 654, 730, 766, 803, 885, 888, 891, 934, 956, 975, 1020, 1042, 1051, 1075, 1088, 1097, 1122, 1135, 1158, 1172, 1178, 1204, 1223, 1248, 1265, 1280, 1310, 1327, 1332, 1359, 1365, 1372, 1397, 1411, 1436, 1451, 1466, 1498, 1508, 1535, 3001, 3036, 3046, 3060, 3069, 3087, 3098, 3102, 3126, 3142, 3180, 3576, 3728
Zero-point energy: 5.808 eV
Entropy at 298.15 K (vibrations below 60 cm^-1 counted as 60): 475.6 J/(mol K)
Rotational constants (GHz): 1.338, 0.385, 0.379